**Geometry, computed (isolated molecules, Å, at the energy minimum)**

21
C8H10O3
H 2.4183 -1.3562 -1.0925
O 3.0398 0.5368 1.2424
C 1.0793 0.3239 -1.5691
O -0.3453 -0.1782 2.3381
C -0.1304 1.6857 0.2695
H -0.3634 2.5003 -0.4192
H 0.8327 0.9860 -2.3924
H -2.9200 -1.4107 1.0022
O 0.4190 -0.9586 -1.6915
H -1.4605 -2.1155 0.3241
C -1.3304 0.7521 0.3801
C 1.8333 -0.8889 -1.8759
C -1.1071 -0.3392 1.4093
H -2.2191 1.3098 0.6912
H 0.0765 2.1269 1.2423
C 1.0892 0.9492 -0.2304
H -1.5647 0.2953 -0.5822
C 2.1172 0.7224 0.5623
C -1.8693 -1.6178 1.2054
H -1.7692 -2.2604 2.0743
H 2.1740 -1.0626 -2.8880
SMILES: CC(=O)CCC(=C=O)[C@H]1CO1

18
C7H8O3
C 1.4081 1.3031 -1.3783
H -0.1583 -1.1784 1.7915
H 0.9721 1.0021 1.8586
O 0.7098 -1.4001 -1.1039
C 0.8544 1.4759 -0.1807
C -1.4054 -2.3032 -0.4936
H -1.2175 -3.0215 -1.2851
H 1.9039 -0.0925 0.8328
C -0.1991 -0.5253 0.9148
O -0.5354 2.9176 1.0386
H 0.0319 3.3825 -0.8419
O 1.8813 1.2152 -2.4252
C 0.9660 0.4513 0.9195
C -0.2068 -1.4137 -0.3085
H -2.2637 -1.6852 -0.7610
H -1.6545 -2.8157 0.4348
C 0.0648 2.6818 0.0082
H -1.1516 0.0062 0.9792
SMILES: CC(=O)CCC(=C=O)C=O